Electron affinities of radicals, calculated (isolated molecules, 298.15 K, ±1.9 kJ/mol):

radical: anion; electron affinity (kJ/mol)
CCCC([NH])CC(C)=O: CCCC([NH-])CC(C)=O; 127.5
C=C(C)[CH]C(=O)NC: C=C(C)[CH-]C(=O)NC; 148.5
CCCC(N)[CH]C(C)=O: CCCC(N)[CH-]C(C)=O; 184.8
[CH2]C(=O)CC(N)CCC: [CH2-]C(=O)CC(N)CCC; 197.6
C=C(C)CC(=O)[N]C: C=C(C)CC(=O)[N-]C; 262.4
O=C(O)[CH]S(=O)(=O)O: O=C(O)[CH-]S(=O)(=O)O; 348.2
[O]S(=O)(=O)CC(=O)O: O=C(O)CS(=O)(=O)[O-]; 520.2